Conformers, calculated (isolated molecules, atoms numbered as in the SMILES, hydrogens last, ±0.4 kJ/mol)

CN(Cc1ccc(C(F)(F)F)cc1)[N+](=O)[O-]:

conformer,shape,ΔE (kJ/mol)
1,C1-N2-C3-C4 -64°; N2-C3-C4-C5 93°; C6-C7-C8-F9 32°; C1-N2-N14-O15 -17°,0.0
2,C1-N2-C3-C4 -61°; N2-C3-C4-C5 -79°; C6-C7-C8-F9 62°; C1-N2-N14-O15 166°,0.0
3,C1-N2-C3-C4 -66°; N2-C3-C4-C5 -90°; C6-C7-C8-F9 -69°; C1-N2-N14-O15 -16°,0.1
4,C1-N2-C3-C4 -68°; N2-C3-C4-C5 -55°; C6-C7-C8-F9 -156°; C1-N2-N14-O15 -165°,3.1

CN(Cc1ccc(N)cc1)[N+](=O)[O-]:

conformer,shape,ΔE (kJ/mol)
1,C1-N2-C3-C4 -63°; N2-C3-C4-C5 -86°; C6-C7-N8-H21 157°; C1-N2-N11-O12 -16°,0.0
2,C1-N2-C3-C4 -61°; N2-C3-C4-C5 96°; C6-C7-N8-H21 27°; C1-N2-N11-O12 -16°,0.1
3,C1-N2-C3-C4 -62°; N2-C3-C4-C5 118°; C6-C7-N8-H21 26°; C1-N2-N11-O12 19°,3.8

CN(Cc1ccccc1)[N+](=O)[O-]:

conformer,shape,ΔE (kJ/mol)
1,C1-N2-C3-C4 -65°; N2-C3-C4-C5 -90°; C1-N2-N10-O11 -16°,0.0
2,C1-N2-C3-C4 -66°; N2-C3-C4-C5 -58°; C1-N2-N10-O11 -165°,2.9
3,C1-N2-C3-C4 133°; N2-C3-C4-C5 -54°; C1-N2-N10-O11 163°,8.5

COC(=O)CN(C)[N+](=O)[O-]:

conformer,shape,ΔE (kJ/mol)
1,C1-O2-C3-O4 -1°; O2-C3-C5-N6 -171°; C3-C5-N6-C7 -75°; C5-N6-N8-O9 21°,0.0
2,C1-O2-C3-O4 3°; O2-C3-C5-N6 11°; C3-C5-N6-C7 -80°; C5-N6-N8-O9 19°,3.3
3,C1-O2-C3-O4 1°; O2-C3-C5-N6 -179°; C3-C5-N6-C7 74°; C5-N6-N8-O9 -159°,10.9
4,C1-O2-C3-O4 4°; O2-C3-C5-N6 26°; C3-C5-N6-C7 -141°; C5-N6-N8-O9 165°,11.6

COc1ccc(CN(C)[N+](=O)[O-])cc1:

conformer,shape,ΔE (kJ/mol)
1,C1-O2-C3-C4 1°; C5-C6-C7-N8 -86°; C6-C7-N8-C9 -63°; C7-N8-N10-O11 26°,0.0
2,C1-O2-C3-C4 179°; C5-C6-C7-N8 -62°; C6-C7-N8-C9 -62°; C7-N8-N10-O11 -24°,4.0
3,C1-O2-C3-C4 -180°; C5-C6-C7-N8 118°; C6-C7-N8-C9 -64°; C7-N8-N10-O11 158°,4.5

C#CCCN=C=N:

conformer,shape,ΔE (kJ/mol)
1,C2-C3-C4-N5 65°; C3-C4-N5-C6 -91°,0.0
2,C2-C3-C4-N5 -178°; C3-C4-N5-C6 -135°,2.2
3,C2-C3-C4-N5 65°; C3-C4-N5-C6 152°,6.8